Bond dissociation enthalpies, calculated (isolated molecules, 298.15 K, some bonds left out, machine-learned potential, ±1.8 kJ/mol)

C=CCCC(=O)F

bond	radicals formed	bond dissociation enthalpy (kJ/mol)
C-C	[CH]=C + [CH2]CC(=O)F	420.7
C-C	[CH2]C=C + [CH2]C(=O)F	299.3
C-C	[CH2]CC=C + O=[C]F	406.3
C-F	C=CCC[C]=O + [F]	509.0
C-H	[CH]=CCCC(=O)F + [H]	465.0
C-H	C=[C]CCC(=O)F + [H]	452.8
C-H	C=C[CH]CC(=O)F + [H]	359.1
C-H	C=CC[CH]C(=O)F + [H]	394.6

CC#CCC(=O)F

bond	radicals formed	bond dissociation enthalpy (kJ/mol)
C-C	[CH3] + [C]#CCC(=O)F	528.5
C-C	[C]#CC + [CH2]C(=O)F	490.7
C-C	[CH2]C#CC + O=[C]F	342.6
C-F	CC#CC[C]=O + [F]	502.8
C-H	[CH2]C#CCC(=O)F + [H]	383.7
C-H	CC#C[CH]C(=O)F + [H]	348.4

CC#CCC(=O)[SiH3]

bond	radicals formed	bond dissociation enthalpy (kJ/mol)
C-C	[CH3] + [C]#CCC(=O)[SiH3]	529.0
C-C	[C]#CC + [CH2]C(=O)[SiH3]	489.5
C-C	[CH2]C#CC + O=[C][SiH3]	265.2
C-Si	CC#CC[C]=O + [SiH3]	301.6
C-H	[CH2]C#CCC(=O)[SiH3] + [H]	381.8
C-H	CC#C[CH]C(=O)[SiH3] + [H]	342.4
Si-H	CC#CCC(=O)[SiH2] + [H]	371.8

CC(=O)B(O)O

bond	radicals formed	bond dissociation enthalpy (kJ/mol)
C-C	[CH3] + O=[C]B(O)O	337.1
C-B	C[C]=O + O[B]O	384.6
B-O	CC(=O)[B]O + [OH]	631.4
C-H	[CH2]C(=O)B(O)O + [H]	393.6
O-H	CC(=O)B([O])O + [H]	454.5

CC(=O)Br

bond	radicals formed	bond dissociation enthalpy (kJ/mol)
C-Br	C[C]=O + [Br]	290.0
C-H	[CH2]C(=O)Br + [H]	409.6

CC(=O)C(=O)CC1CC1

bond	radicals formed	bond dissociation enthalpy (kJ/mol)
C-C	[CH3] + O=[C]C(=O)CC1CC1	351.9
C-C	C[C]=O + O=[C]CC1CC1	307.0
C-C	CC(=O)[C]=O + [CH2]C1CC1	338.7
C-C	[CH2]C(=O)C(C)=O + [CH]1CC1	381.6
C-H	[CH2]C(=O)C(=O)CC1CC1 + [H]	398.2
C-H	CC(=O)C(=O)[CH]C1CC1 + [H]	357.2
C-H	CC(=O)C(=O)C[C]1CC1 + [H]	445.8
C-H	CC(=O)C(=O)CC1[CH]C1 + [H]	455.2

CC(=O)C(=O)CCN

bond	radicals formed	bond dissociation enthalpy (kJ/mol)
C-C	[CH3] + NCCC(=O)[C]=O	353.9
C-C	C[C]=O + NCC[C]=O	308.6
C-C	CC(=O)[C]=O + [CH2]CN	357.5
C-C	[CH2]C(=O)C(C)=O + [CH2]N	319.8
C-N	[CH2]CC(=O)C(C)=O + [NH2]	361.4
C-H	[CH2]C(=O)C(=O)CCN + [H]	398.1
C-H	CC(=O)C(=O)[CH]CN + [H]	384.5
C-H	CC(=O)C(=O)C[CH]N + [H]	372.3
N-H	CC(=O)C(=O)CC[NH] + [H]	421.8

CC(=O)C(=O)O

bond	radicals formed	bond dissociation enthalpy (kJ/mol)
C-C	[CH3] + O=[C]C(=O)O	371.9
C-C	C[C]=O + O=[C]O	338.9
C-O	CC(=O)[C]=O + [OH]	451.9
C-H	[CH2]C(=O)C(=O)O + [H]	397.5